Computed enthalpies of isomers (gas phase, 298.15 K, machine-learned potential, ±1 kJ/mol)

C12H13F3

isomer: relative enthalpy (kJ/mol)
CCC/C=C/c1cccc(C(F)(F)F)c1: 0
CCC/C=C\c1cccc(C(F)(F)F)c1: 7

C11H11NO

COc1ccc(/C(C)=C/C#N)cc1: 0
COc1ccc(/C(C)=C\C#N)cc1: 5